Computed bond dissociation enthalpies of C=Cc1ncccc1S (isolated molecules, 298.15 K, ±2 kJ/mol)

bond,radicals formed,bond dissociation enthalpy (kJ/mol)
C-H,C=Cc1nc[c]cc1S + [H],474.6
C-H,C=Cc1ncc[c]c1S + [H],471.9
C-C,[CH]=C + Sc1[c]nccc1,464.2
C-H,[CH]=Cc1ncccc1S + [H],457.5
C-H,C=Cc1n[c]ccc1S + [H],448.0
C-H,C=[C]c1ncccc1S + [H],431.7
C-S,C=Cc1[c]cccn1 + [SH],360.5
S-H,C=Cc1ncccc1[S] + [H],333.1